Bonds broken and formed, calculated (isolated molecules, 298.15 K, bond dissociation enthalpies in kJ/mol, from a machine-learned potential, ±2 kJ/mol)

CCCC(=O)CC(C)C + hydrogen sulfide (S) → CCCC(=O)S + isobutane (CC(C)C): ΔH -5.0 kJ/mol
  broken: C-C in CCCC(=O)CC(C)C 351.8, S-H in hydrogen sulfide (S) 380.5
  formed: C-S in CCCC(=O)S 311.5, C-H in isobutane (CC(C)C) 425.8

CC(=O)C(O)C(C)O + hydrogen ([H][H]) → CC(=O)CC(C)O + water (O): ΔH -74.2 kJ/mol
  broken: C-O in CC(=O)C(O)C(C)O 381.5, H-H in hydrogen ([H][H]) 435.4
  formed: C-H in CC(=O)CC(C)O 394.7, O-H in water (O) 496.4